## Deprotonation enthalpies (calculated, isolated molecules, 298.15 K, ±0.6 kcal/mol)

### Cc1cccc2ccc(N)cc12

| ion formed | atom | deprotonation enthalpy (kcal/mol) |
| --- | --- | --- |
| Cc1cccc2ccc([NH-])cc12 | N | 359.9 |

### Cc1cccc2ccc(S(C)(=O)=O)cc12

| ion formed | atom | deprotonation enthalpy (kcal/mol) |
| --- | --- | --- |
| [CH2-]S(=O)(=O)c1ccc2cccc(C)c2c1 | C | 361.6 |